**Bond strengths (calculated, gas phase, 298.15 K, from a machine-learned potential, ±0.5 kcal/mol)**

COC(=O)NCBr:

bond: radicals formed, bond dissociation enthalpy (kcal/mol)
- C-O: [CH3] + [O]C(=O)NCBr, 89.5
- C-O: C[O] + O=[C]NCBr, 101.5
- C-N: CO[C]=O + [NH]CBr, 102.0
- C-N: COC([NH])=O + [CH2]Br, 96.6
- C-Br: [CH2]NC(=O)OC + [Br], 65.3
- C-H: [CH2]OC(=O)NCBr + [H], 99.8
- N-H: COC(=O)[N]CBr + [H], 109.5
- C-H: COC(=O)N[CH]Br + [H], 96.7

COC(=O)NCC(C)=O:

- C-O: [CH3] + CC(=O)CNC([O])=O, 87.7
- C-O: C[O] + CC(=O)CN[C]=O, 99.6
- C-N: CO[C]=O + CC(=O)C[NH], 102.3
- C-N: COC([NH])=O + [CH2]C(C)=O, 91.3
- C-C: [CH2]NC(=O)OC + C[C]=O, 78.3
- C-C: COC(=O)NC[C]=O + [CH3], 86.6
- C-H: [CH2]OC(=O)NCC(C)=O + [H], 99.1
- N-H: COC(=O)[N]CC(C)=O + [H], 109.4
- C-H: COC(=O)N[CH]C(C)=O + [H], 80.9
- C-H: [CH2]C(=O)CNC(=O)OC + [H], 96.3

COC(=O)NCC(C)C:

- C-O: [CH3] + CC(C)CNC([O])=O, 87.1
- C-O: C[O] + CC(C)CN[C]=O, 99.4
- C-N: CO[C]=O + CC(C)C[NH], 101.8
- C-N: COC([NH])=O + [CH2]C(C)C, 97.0
- C-C: [CH2]NC(=O)OC + C[CH]C, 82.6
- C-C: C[CH]CNC(=O)OC + [CH3], 89.5
- C-H: [CH2]OC(=O)NCC(C)C + [H], 99.1
- N-H: COC(=O)[N]CC(C)C + [H], 107.3
- C-H: COC(=O)N[CH]C(C)C + [H], 94.4
- C-H: COC(=O)NC[C](C)C + [H], 97.5
- C-H: [CH2]C(C)CNC(=O)OC + [H], 102.1

COC(=O)NCC1CC1:

- C-O: [CH3] + [O]C(=O)NCC1CC1, 87.2
- C-O: C[O] + O=[C]NCC1CC1, 99.3
- C-N: CO[C]=O + [NH]CC1CC1, 101.8
- C-N: COC([NH])=O + [CH2]C1CC1, 93.7
- C-C: [CH2]NC(=O)OC + [CH]1CC1, 92.9
- C-H: [CH2]OC(=O)NCC1CC1 + [H], 99.0
- N-H: COC(=O)[N]CC1CC1 + [H], 107.6
- C-H: COC(=O)N[CH]C1CC1 + [H], 92.9
- C-H: COC(=O)NC[C]1CC1 + [H], 106.7
- C-H: COC(=O)NCC1[CH]C1 + [H], 108.8